## Enthalpies of homolysis (calculated, gas phase, 298.15 K, machine-learned potential, ±1.9 kJ/mol)

### N=C(CC=O)C(F)F

bond: radicals formed | enthalpy of homolysis (kJ/mol)
- C-F: N=C([CH]F)CC=O + fluorine atom ([F]) | 454
- C-H: N=C(CC=O)[C](F)F + hydrogen atom ([H]) | 395
- N-H: [N]=C(CC=O)C(F)F + hydrogen atom ([H]) | 394
- C-C: N=[C]CC=O + F[CH]F | 378
- C-H: N=C(C[C]=O)C(F)F + hydrogen atom ([H]) | 377
- C-H: N=C([CH]C=O)C(F)F + hydrogen atom ([H]) | 365
- C-C: N=[C]C(F)F + [CH2]C=O | 352
- C-C: [CH2]C(=N)C(F)F + formyl radical ([CH]=O) | 310

### N=C(CCN)C1CO1

- C-H: N=C(CCN)C1[CH]O1 + hydrogen atom ([H]) | 437
- N-H: [NH]CCC(=N)C1CO1 + hydrogen atom ([H]) | 423
- C-H: N=C(CCN)[C]1CO1 + hydrogen atom ([H]) | 413
- C-C: N=[C]CCN + [CH]1CO1 | 399
- N-H: [N]=C(CCN)C1CO1 + hydrogen atom ([H]) | 396
- C-H: N=C(C[CH]N)C1CO1 + hydrogen atom ([H]) | 392
- C-C: N=[C]C1CO1 + [CH2]CN | 389
- C-H: N=C([CH]CN)C1CO1 + hydrogen atom ([H]) | 383
- C-N: [CH2]CC(=N)C1CO1 + amino radical ([NH2]) | 366
- C-C: [CH2]C(=N)C1CO1 + [CH2]N | 314

### N=C(CCO)C1CO1

- O-H: N=C(CC[O])C1CO1 + hydrogen atom ([H]) | 454
- C-H: N=C(CCO)C1[CH]O1 + hydrogen atom ([H]) | 437
- C-H: N=C(CCO)[C]1CO1 + hydrogen atom ([H]) | 411
- C-O: [CH2]CC(=N)C1CO1 + hydroxyl radical ([OH]) | 408
- C-C: N=[C]CCO + [CH]1CO1 | 400
- N-H: [N]=C(CCO)C1CO1 + hydrogen atom ([H]) | 399
- C-H: N=C(C[CH]O)C1CO1 + hydrogen atom ([H]) | 396
- C-C: N=[C]C1CO1 + [CH2]CO | 395
- C-H: N=C([CH]CO)C1CO1 + hydrogen atom ([H]) | 381
- C-C: [CH2]C(=N)C1CO1 + [CH2]O | 338

### N=C(CCl)C(=O)O

- O-H: N=C(CCl)C([O])=O + hydrogen atom ([H]) | 479
- C-O: N=C([C]=O)CCl + hydroxyl radical ([OH]) | 471
- N-H: [N]=C(CCl)C(=O)O + hydrogen atom ([H]) | 408
- C-C: N=[C]CCl + O=[C]O | 387
- C-C: N=[C]C(=O)O + [CH2]Cl | 380
- C-H: N=C([CH]Cl)C(=O)O + hydrogen atom ([H]) | 368
- C-Cl: [CH2]C(=N)C(=O)O + chlorine atom ([Cl]) | 312

### N=C(CF)B(O)O

- B-O: N=C([B]O)CF + hydroxyl radical ([OH]) | 632
- O-H: N=C(CF)B([O])O + hydrogen atom ([H]) | 481
- C-B: N=[C]CF + O[B]O | 424
- C-F: [CH2]C(=N)B(O)O + fluorine atom ([F]) | 413
- C-H: N=C([CH]F)B(O)O + hydrogen atom ([H]) | 380
- N-H: [N]=C(CF)B(O)O + hydrogen atom ([H]) | 373
- C-C: N=[C]B(O)O + [CH2]F | 353

### N=C(CF)CC1CCC1

- C-F: [CH2]C(=N)CC1CCC1 + fluorine atom ([F]) | 429
- C-H: N=C(CF)CC1[CH]CC1 + hydrogen atom ([H]) | 420
- C-H: N=C(CF)CC1C[CH]C1 + hydrogen atom ([H]) | 416
- C-H: N=C(CF)C[C]1CCC1 + hydrogen atom ([H]) | 410
- N-H: [N]=C(CF)CC1CCC1 + hydrogen atom ([H]) | 384
- C-H: N=C([CH]C1CCC1)CF + hydrogen atom ([H]) | 376
- C-H: N=C([CH]F)CC1CCC1 + hydrogen atom ([H]) | 375
- C-C: N=[C]CF + [CH2]C1CCC1 | 374
- C-C: N=[C]CC1CCC1 + [CH2]F | 371
- C-C: [CH2]C(=N)CF + [CH]1CCC1 | 341

### N=C(CF)c1cccs1

- C-H: N=C(CF)c1cc[c]s1 + hydrogen atom ([H]) | 482
- C-H: N=C(CF)c1c[c]cs1 + hydrogen atom ([H]) | 474
- C-H: N=C(CF)c1[c]ccs1 + hydrogen atom ([H]) | 470
- C-C: N=[C]CF + [c]1cccs1 | 454
- C-F: [CH2]C(=N)c1cccs1 + fluorine atom ([F]) | 421
- N-H: [N]=C(CF)c1cccs1 + hydrogen atom ([H]) | 388
- C-H: N=C([CH]F)c1cccs1 + hydrogen atom ([H]) | 374
- C-C: N=[C]c1cccs1 + [CH2]F | 362

### N=C(CN)C1CCC1

- C-H: N=C(CN)C1[CH]CC1 + hydrogen atom ([H]) | 420
- N-H: [NH]CC(=N)C1CCC1 + hydrogen atom ([H]) | 419
- C-H: N=C(CN)C1C[CH]C1 + hydrogen atom ([H]) | 418
- N-H: [N]=C(CN)C1CCC1 + hydrogen atom ([H]) | 382
- C-C: N=[C]CN + [CH]1CCC1 | 375
- C-H: N=C(CN)[C]1CCC1 + hydrogen atom ([H]) | 372
- C-C: N=[C]C1CCC1 + [CH2]N | 342
- C-H: N=C([CH]N)C1CCC1 + hydrogen atom ([H]) | 340
- C-N: [CH2]C(=N)C1CCC1 + amino radical ([NH2]) | 325